## Enthalpies of isomers (calculated, isolated molecules, 298.15 K)

### C13H12S (±3 kJ/mol)

isomer	enthalpy above the lowest of these (kJ/mol)
C#C[C@H](C=C)S/C=C/c1ccccc1	289
CC#C/C=C/C=C/C=C/c1cccs1	273
C#CC[C@@H]1C=C[C@H](c2cccs2)C=C1	268
c1ccc([C@H]2C[C@H]2c2cccs2)cc1	93
C=Cc1cccc(Cc2cccs2)c1	61
C(=C\c1cccs1)/Cc1ccccc1	55
Sc1ccc2cccc(C3CC3)c2c1	50
Sc1cccc2ccc(C3CC3)cc12	49
C/C=C/c1cccc(-c2cccs2)c1	40
C=Cc1cccc2ccc(SC)cc12	26
C=Cc1ccc2cccc(SC)c2c1	23
SC(c1ccccc1)c1ccccc1	0

### C9H9BBrF3O2 (±3 kJ/mol)

isomer	enthalpy above the lowest of these (kJ/mol)
OB(O)C[C@H](Br)c1ccc(C(F)(F)F)cc1	2
OB(O)[C@H](Br)Cc1ccc(C(F)(F)F)cc1	0

### C11H12F2N2 (±3 kJ/mol)

isomer	enthalpy above the lowest of these (kJ/mol)
C[C@H]1C[C@@H]1/C=N/c1ccc(C(F)F)cn1	176
N#Cc1ccc(C[C@H](CN)C(F)F)cc1	68
Cc1ccc(C[C@](N)(C#N)C(F)F)cc1	66
Cc1c[nH]c2ccc(NC(F)F)c(C)c12	18
CCCc1ccc(C(F)F)c2[nH]cnc12	0

### C6H7NO4 (±2 kJ/mol)

isomer	enthalpy above the lowest of these (kJ/mol)
O=CC1(C=O)CC[C@H]1[N+](=O)[O-]	278
COc1cc(CC(=O)O)no1	11
CCOc1oncc1C(=O)O	0

### C11H21N3O2 (±1.1 kJ/mol)

isomer	enthalpy above the lowest of these (kJ/mol)
CC(=O)NC[C@H]1C[C@@H](C(N)=O)CCC[C@H]1N	13
CC(=O)NC[C@H]1C[C@@H](C(N)=O)CCC[C@@H]1N	5
CC(=O)NC[C@H]1C[C@H](C(N)=O)CCC[C@@H]1N	3
CC(=O)NC[C@H]1C[C@H](C(N)=O)CCC[C@H]1N	0

### C9H13ClO (±0.9 kJ/mol)

isomer	enthalpy above the lowest of these (kJ/mol)
C=C[C@H](O/C=C/Cl)C1CCC1	3
C=C[C@H](O/C=C\Cl)C1CCC1	0

### C6H9NO3 (±1.9 kJ/mol)

isomer	enthalpy above the lowest of these (kJ/mol)
C#CCN(COC)C(=O)O	12
O=C(O)N(C1CC1)[C@H]1CO1	0
CN(C)C(=O)C(=O)[C@H]1CO1	0

### C2H7N3 (±1 kJ/mol)

isomer	enthalpy above the lowest of these (kJ/mol)
C/N=N/CN	111
N/C=N/CN	0